Heats of reaction (calculated, isolated molecules, 298.15 K, from a machine-learned potential, ±0.03 eV)

| reaction | reaction enthalpy (eV) | ΔG (eV) |
| --- | --- | --- |
| CC(=O)c1ccc(C(N)=O)nn1 + C = CC(=O)c1ccc(C)nn1 + NC=O | 0.411 | 0.269 |
| CC(=O)c1ccc(C(N)=O)nn1 + ClCl = CC(=O)c1nnc(C(N)=O)cc1Cl + Cl | -0.994 | -0.972 |